## Computed conformers (gas phase, atoms numbered as in the SMILES, hydrogens last, machine-learned potential, ±0.1 kcal/mol)

### [N-]=[N+]=NCC(=O)NCS

conformer	shape	relative energy (kcal/mol)
1	N2-N3-C4-C5 179°; N3-C4-C5-O6 -177°; C4-C5-N7-C8 -175°; C5-N7-C8-S9 76°; N7-C8-S9-H15 -70°	0.00
2	N2-N3-C4-C5 -92°; N3-C4-C5-O6 175°; C4-C5-N7-C8 -173°; C5-N7-C8-S9 75°; N7-C8-S9-H15 -70°	0.24
3	N2-N3-C4-C5 97°; N3-C4-C5-O6 -168°; C4-C5-N7-C8 -175°; C5-N7-C8-S9 76°; N7-C8-S9-H15 -71°	0.46

### C=C(C)CC(=O)NO

conformer	shape	relative energy (kcal/mol)
1	C1-C2-C4-C5 109°; C2-C4-C5-O6 138°; C4-C5-N7-O8 172°; C5-N7-O8-H17 6°; hydrogen bond O8-H···O6 1.95 Å	0.00
2	C1-C2-C4-C5 -123°; C2-C4-C5-O6 53°; C4-C5-N7-O8 -171°; C5-N7-O8-H17 -5°; hydrogen bond O8-H···O6 1.95 Å	1.22
3	C1-C2-C4-C5 -3°; C2-C4-C5-O6 93°; C4-C5-N7-O8 168°; C5-N7-O8-H17 7°; hydrogen bond O8-H···O6 1.94 Å	1.31
4	C1-C2-C4-C5 -121°; C2-C4-C5-O6 62°; C4-C5-N7-O8 171°; C5-N7-O8-H17 5°; hydrogen bond O8-H···O6 1.94 Å	1.33
5	C1-C2-C4-C5 119°; C2-C4-C5-O6 112°; C4-C5-N7-O8 -28°; C5-N7-O8-H17 101°	1.95

### CC#CCC(=O)NO

conformer	shape	relative energy (kcal/mol)
1	C3-C4-C5-O6 172°; C4-C5-N7-O8 173°; C5-N7-O8-H15 4°; hydrogen bond O8-H···O6 1.97 Å	0.00
2	C3-C4-C5-O6 -172°; C4-C5-N7-O8 -173°; C5-N7-O8-H15 -5°; hydrogen bond O8-H···O6 1.96 Å	0.00
3	C3-C4-C5-O6 125°; C4-C5-N7-O8 -26°; C5-N7-O8-H15 98°	3.40
4	C3-C4-C5-O6 -5°; C4-C5-N7-O8 26°; C5-N7-O8-H15 -121°	5.13
5	C3-C4-C5-O6 -97°; C4-C5-N7-O8 -25°; C5-N7-O8-H15 121°	5.53

### CC(=O)CCC(=O)NO

conformer	shape	relative energy (kcal/mol)
1	C1-C2-C4-C5 -173°; C2-C4-C5-C6 71°; C4-C5-C6-O7 72°; C5-C6-N8-O9 170°; C6-N8-O9-H18 4°; hydrogen bond N8-H···O3 2.28 Å; hydrogen bond O9-H···O7 1.95 Å	0.00
2	C1-C2-C4-C5 -177°; C2-C4-C5-C6 -80°; C4-C5-C6-O7 -125°; C5-C6-N8-O9 172°; C6-N8-O9-H18 4°; hydrogen bond N8-H···O3 2.07 Å; hydrogen bond O9-H···O7 1.94 Å	1.27